**Computed tautomeric equilibria (isolated molecules, 298.15 K, from a machine-learned potential, ±0.5 kcal/mol)**

{"tautomer_a": "CN(C)c1cccc(NCC(N)=O)c1", "tautomer_b": "CN(C)c1cccc(NC=C(N)O)c1", "delta_h_a_to_b_kcal_per_mol": 21.1, "delta_g_a_to_b_kcal_per_mol": 21.1, "b_at_equilibrium": "<1"}
{"tautomer_a": "CN(C)c1cccc(NCC(N)=O)c1", "tautomer_b": "CN(C)c1cccc(N=CC(N)O)c1", "delta_h_a_to_b_kcal_per_mol": 22.1, "delta_g_a_to_b_kcal_per_mol": 22.0, "b_at_equilibrium": "<1"}
{"tautomer_a": "CN(C)c1cccc(NCC(N)=O)c1", "tautomer_b": "CN(C)c1cccc(NCC(=N)O)c1", "delta_h_a_to_b_kcal_per_mol": 12.5, "delta_g_a_to_b_kcal_per_mol": 12.6, "b_at_equilibrium": "<1"}
{"tautomer_a": "COc1ccc(CCOC(C)=O)cc1", "tautomer_b": "C=C(O)OCCc1ccc(OC)cc1", "delta_h_a_to_b_kcal_per_mol": 25.8, "delta_g_a_to_b_kcal_per_mol": 26.3, "b_at_equilibrium": "<1"}
{"tautomer_a": "CC(=O)ON1CC(O)CC1=O", "tautomer_b": "CC(=O)ON1CC(O)C=C1O", "delta_h_a_to_b_kcal_per_mol": 19.3, "delta_g_a_to_b_kcal_per_mol": 18.6, "b_at_equilibrium": "<1"}
{"tautomer_a": "CC(=O)ON1CC(O)CC1=O", "tautomer_b": "C=C(O)ON1CC(O)C=C1O", "delta_h_a_to_b_kcal_per_mol": 44.2, "delta_g_a_to_b_kcal_per_mol": 44.0, "b_at_equilibrium": "<1"}
{"tautomer_a": "CC(=O)ON1CC(O)CC1=O", "tautomer_b": "C=C(O)ON1CC(O)CC1=O", "delta_h_a_to_b_kcal_per_mol": 23.8, "delta_g_a_to_b_kcal_per_mol": 24.2, "b_at_equilibrium": "<1"}
{"tautomer_a": "NC(=O)c1cc(Cl)ccn1", "tautomer_b": "N=C(O)c1cc(Cl)ccn1", "delta_h_a_to_b_kcal_per_mol": 13.5, "delta_g_a_to_b_kcal_per_mol": 13.9, "b_at_equilibrium": "<1"}
{"tautomer_a": "CC(Cc1ccccc1)[N+](=O)[O-]", "tautomer_b": "CC(Cc1ccccc1)=[N+]([O-])O", "delta_h_a_to_b_kcal_per_mol": 11.5, "delta_g_a_to_b_kcal_per_mol": 10.7, "b_at_equilibrium": "<1"}
{"tautomer_a": "NC1CCC([N+](=O)[O-])CC1", "tautomer_b": "NC1CCC(=[N+]([O-])O)CC1", "delta_h_a_to_b_kcal_per_mol": 12.3, "delta_g_a_to_b_kcal_per_mol": 12.2, "b_at_equilibrium": "<1"}
{"tautomer_a": "CC(=O)Nc1nc(CO)c[nH]1", "tautomer_b": "CC(=O)Nc1ncc(CO)[nH]1", "delta_h_a_to_b_kcal_per_mol": 0.8, "delta_g_a_to_b_kcal_per_mol": 0.7, "b_at_equilibrium": 23}
{"tautomer_a": "CC(=O)Nc1nc(CO)c[nH]1", "tautomer_b": "CC(O)=Nc1ncc(CO)[nH]1", "delta_h_a_to_b_kcal_per_mol": 4.6, "delta_g_a_to_b_kcal_per_mol": 5.4, "b_at_equilibrium": "<1"}
{"tautomer_a": "CC(=O)Nc1nc(CO)c[nH]1", "tautomer_b": "C=C(O)Nc1nc(CO)c[nH]1", "delta_h_a_to_b_kcal_per_mol": 27.0, "delta_g_a_to_b_kcal_per_mol": 27.3, "b_at_equilibrium": "<1"}
{"tautomer_a": "CC(=O)Nc1nc(CO)c[nH]1", "tautomer_b": "C=C(O)Nc1ncc(CO)[nH]1", "delta_h_a_to_b_kcal_per_mol": 26.7, "delta_g_a_to_b_kcal_per_mol": 26.9, "b_at_equilibrium": "<1"}
{"tautomer_a": "COCOC[N+](=O)[O-]", "tautomer_b": "COCOC=[N+]([O-])O", "delta_h_a_to_b_kcal_per_mol": 15.2, "delta_g_a_to_b_kcal_per_mol": 15.1, "b_at_equilibrium": "<1"}
{"tautomer_a": "Nc1nc(C(=O)O)cs1", "tautomer_b": "N=c1[nH]c(C(=O)O)cs1", "delta_h_a_to_b_kcal_per_mol": 10.4, "delta_g_a_to_b_kcal_per_mol": 10.1, "b_at_equilibrium": "<1"}
{"tautomer_a": "COc1ccc(C=NC(=O)CC#N)cc1", "tautomer_b": "COc1ccc(C=NC(O)=CC#N)cc1", "delta_h_a_to_b_kcal_per_mol": 5.6, "delta_g_a_to_b_kcal_per_mol": 6.1, "b_at_equilibrium": "<1"}
{"tautomer_a": "CC(=O)Nc1cnc(C#N)cn1", "tautomer_b": "C=C(O)N=c1cnc(C#N)c[nH]1", "delta_h_a_to_b_kcal_per_mol": 32.4, "delta_g_a_to_b_kcal_per_mol": 33.2, "b_at_equilibrium": "<1"}
{"tautomer_a": "CC(=O)Nc1cnc(C#N)cn1", "tautomer_b": "CC(=O)N=c1cnc(C#N)c[nH]1", "delta_h_a_to_b_kcal_per_mol": 9.7, "delta_g_a_to_b_kcal_per_mol": 10.4, "b_at_equilibrium": "<1"}
{"tautomer_a": "CC(=O)Nc1cnc(C#N)cn1", "tautomer_b": "C=C(O)Nc1cnc(C#N)cn1", "delta_h_a_to_b_kcal_per_mol": 21.5, "delta_g_a_to_b_kcal_per_mol": 22.4, "b_at_equilibrium": "<1"}
{"tautomer_a": "CC(=O)Nc1cnc(C#N)cn1", "tautomer_b": "CC(O)=Nc1cnc(C#N)cn1", "delta_h_a_to_b_kcal_per_mol": 6.2, "delta_g_a_to_b_kcal_per_mol": 7.0, "b_at_equilibrium": "<1"}